Calculated deprotonation enthalpies of N#CCC(O)(C#N)c1ccco1 (gas phase, 298.15 K, ±0.02 eV):

ion formed: atom | deprotonation enthalpy (eV)
- N#CCC([O-])(C#N)c1ccco1: O | 14.612
- N#C[CH-]C(O)(C#N)c1ccco1: C | 15.063